Calculated positions (Å) and forces (eV/Å, ±0.009), a distorted molecule. Atoms in the order of the SMILES, hydrogens last

C=CCOC(=O)OC[SiH3]

Energy above the relaxed shape: 6.85 eV

{"atoms": ["C", "C", "C", "O", "C", "O", "O", "C", "Si", "H", "H", "H", "H", "H", "H", "H", "H", "H", "H"],
 "positions": [[0.76, 3.61, 1.26], [0.78, 2.39, 1.32], [-0.43, 1.66, 1.39], [-0.91, 0.83, 0.49], [-0.36, -0.28, 0.39], [0.63, -0.63, 1.19], [-0.77, -0.98, -0.58], [0.19, -2.27, -0.72], [-0.42, -3.04, -2.44], [1.68, 4.36, 1.15], [-0.02, 4.48, 1.31], [1.62, 1.88, 1.38], [-1.39, 2.31, 1.52], [-0.59, 1.16, 2.35], [0.98, -2.3, -0.76], [-0.18, -3.0, 0.11], [-1.93, -3.14, -2.43], [0.17, -4.49, -2.56], [0.26, -2.19, -3.64]],
 "forces": [[1.58, 13.95, -0.65], [-1.65, -4.91, -0.61], [-5.86, 2.23, 5.93], [-2.58, 0.3, -4.18], [7.52, -2.87, 4.87], [-3.81, 1.01, -3.06], [1.73, -3.73, -2.29], [-29.03, -1.82, 0.58], [0.81, 0.1, -0.22], [-1.14, -2.57, 0.49], [0.18, -2.77, -0.28], [3.69, -2.21, -0.06], [2.15, 0.17, -0.44], [1.11, -0.21, 0.33], [25.33, 1.34, -0.42], [0.63, 1.5, -1.32], [0.84, 0.21, -0.22], [-0.46, 1.25, 0.18], [-1.05, -0.95, 1.38]]}

Bond to hydrogen, length, relaxed length, force on H away from its neighbour:
C1–H10 1.19 1.09 -2.54
C1–H11 1.17 1.08 -2.19
C2–H12 0.98 1.08 4.29
C3–H13 1.17 1.09 -1.72
C3–H14 1.09 1.09 0.22
C8–H15 0.79 1.09 25.25
C8–H16 1.17 1.09 -2.08
Si9–H17 1.51 1.47 -0.85
Si9–H18 1.57 1.48 -1.34
Si9–H19 1.62 1.48 -1.96